**Electron affinities of radicals, computed (gas phase, 298.15 K, ±2 kJ/mol)**

radical	anion	electron affinity (kJ/mol)
CCC1CCC(=O)[C](S)C1	CCC1CCC(=O)[C-](S)C1	159
CCC1CCC(=O)C([S])C1	CCC1CCC(=O)C([S-])C1	248